Computed proton affinities (isolated molecules, 298.15 K, machine-learned potential, ±3 kJ/mol)

CP(CCl)c1nc(Oc2nnns2)n(C=O)n1:

{"ion_formed": "CP(CCl)c1nn(C=O)c(Oc2nnns2)[nH+]1", "atom": "N", "proton_affinity_kj_per_mol": 879.6}
{"ion_formed": "C[PH+](CCl)c1nc(Oc2nnns2)n(C=O)n1", "atom": "P", "proton_affinity_kj_per_mol": 872.6}
{"ion_formed": "CP(CCl)c1nc(Oc2n[nH+]ns2)n(C=O)n1", "atom": "N", "proton_affinity_kj_per_mol": 857.2}
{"ion_formed": "CP(CCl)c1nc(Oc2[nH+]nns2)n(C=O)n1", "atom": "N", "proton_affinity_kj_per_mol": 854.6}
{"ion_formed": "CP(CCl)c1nc(Oc2nnns2)n(C=O)[nH+]1", "atom": "N", "proton_affinity_kj_per_mol": 843.2}
{"ion_formed": "CP(CCl)c1nc(Oc2nn[nH+]s2)n(C=O)n1", "atom": "N", "proton_affinity_kj_per_mol": 839.2}
{"ion_formed": "CP(CCl)c1nc(Oc2nnns2)n(C=[OH+])n1", "atom": "O", "proton_affinity_kj_per_mol": 787.2}

CP(CCl)c1nc2cnc(Br)cc2n1C(Cc1nncs1)OCO:

{"ion_formed": "CP(CCl)c1nc2c[nH+]c(Br)cc2n1C(Cc1nncs1)OCO", "atom": "N", "proton_affinity_kj_per_mol": 973.2}
{"ion_formed": "CP(CCl)c1[nH+]c2cnc(Br)cc2n1C(Cc1nncs1)OCO", "atom": "N", "proton_affinity_kj_per_mol": 963.2}
{"ion_formed": "C[PH+](CCl)c1nc2cnc(Br)cc2n1C(Cc1nncs1)OCO", "atom": "P", "proton_affinity_kj_per_mol": 941.8}
{"ion_formed": "CP(CCl)c1nc2cnc(Br)cc2n1C(Cc1[nH+]ncs1)OCO", "atom": "N", "proton_affinity_kj_per_mol": 923.2}
{"ion_formed": "CP(CCl)c1nc2cnc(Br)cc2n1C(Cc1n[nH+]cs1)OCO", "atom": "N", "proton_affinity_kj_per_mol": 909.8}

CP(CF)C1CCCN1:

{"ion_formed": "CP(CF)C1CCC[NH2+]1", "atom": "N", "proton_affinity_kj_per_mol": 968.3}
{"ion_formed": "C[PH+](CF)C1CCCN1", "atom": "P", "proton_affinity_kj_per_mol": 939.9}